Relaxed molecules: computed positions (pm); atoms in the order of the SMILES, hydrogens last

**C#CCC(=O)[C@@H]1CO1**

atom,x (pm),y (pm),z (pm)
C1,-258.2,-78.0,5.1
C2,-164.6,-26.0,60.2
C3,-50.2,38.4,124.2
C4,30.2,119.4,22.9
O5,10.2,237.2,5.3
C6,136.7,49.1,-55.2
C7,115.7,-86.8,-106.9
O8,197.7,-64.1,7.2
H9,-341.5,-123.6,-42.4
H10,-84.8,108.2,200.3
H11,13.8,-36.6,170.3
H12,204.1,115.8,-107.4
H13,22.0,-137.3,-87.1
H14,168.8,-115.8,-196.5

**CCc1cccc(/C=C\CO)c1**

atom,x (pm),y (pm),z (pm)
C1,95.7,-248.8,161.3
C2,190.8,-180.5,63.2
C3,116.7,-103.5,-42.7
C4,97.9,-156.3,-170.2
C5,28.1,-84.4,-266.9
C6,-24.6,40.2,-236.7
C7,-9.7,94.3,-108.4
C8,-68.1,226.0,-78.8
C9,-126.9,264.1,35.3
C10,-154.7,179.7,155.8
O11,-284.7,205.9,207.5
C12,62.7,21.8,-13.6
H13,29.2,-317.5,109.0
H14,33.8,-175.2,212.5
H15,150.9,-305.0,236.6
H16,254.2,-255.3,15.6
H17,256.8,-112.9,117.8
H18,139.6,-253.2,-194.4
H19,15.4,-125.8,-366.0
H20,-78.3,96.2,-312.1
H21,-63.8,298.1,-159.7
H22,-164.6,365.6,42.5
H23,-142.6,73.6,132.8
H24,-86.3,204.2,237.0
H25,-348.1,183.7,139.0
H26,80.6,65.3,84.0

**C=C[C@@H](Cl)S/C=C/CO**

atom,x (pm),y (pm),z (pm)
C1,180.1,117.5,-195.4
C2,211.0,8.6,-125.7
C3,237.1,1.1,21.4
Cl4,237.6,161.9,99.8
S5,124.7,-113.8,104.0
C6,-28.8,-41.1,61.7
C7,-145.7,-104.9,72.4
C8,-275.8,-36.8,44.9
O9,-356.9,-27.7,161.4
H10,162.0,110.5,-301.6
H11,173.0,214.6,-148.7
H12,217.2,-87.9,-174.7
H13,335.7,-41.1,40.3
H14,-24.1,62.4,29.9
H15,-149.7,-207.9,105.5
H16,-334.8,-94.1,-26.4
H17,-257.4,62.1,2.0
H18,-305.3,16.5,229.1

**CN(C)[C@@H]1CCC1=O**

atom,x (pm),y (pm),z (pm)
C1,40.7,-198.7,-62.9
N2,71.4,-73.7,5.4
C3,199.9,-22.5,-38.8
C4,-31.8,23.6,-18.8
C5,-28.1,155.7,61.9
C6,-180.2,144.0,90.1
C7,-169.9,-1.1,44.0
O8,-237.1,-98.7,61.7
H9,-56.3,-235.3,-30.5
H10,39.2,-186.0,-172.4
H11,116.7,-272.6,-38.0
H12,223.9,69.4,14.4
H13,201.1,-1.6,-146.9
H14,277.3,-95.9,-17.2
H15,-45.4,45.2,-126.6
H16,5.0,244.2,8.5
H17,30.4,142.6,152.6
H18,-241.4,202.8,21.8
H19,-215.2,158.8,191.9